Computed effects of one substituent (isolated molecules, 298.15 K, from a machine-learned potential, ±2 kJ/mol):

Bond dissociation enthalpy

substituent: molecule, product, bond dissociation enthalpy (kJ/mol)
dimethylamino: CCCc1cccc(N(C)C)c1, CCCc1cc[c]c(N(C)C)c1 + [H], 466
tert-butyl: CCCc1cccc(C(C)(C)C)c1, CCCc1cc[c]c(C(C)(C)C)c1 + [H], 467
acetyl: CCCc1cccc(C(C)=O)c1, CCCc1cc[c]c(C(C)=O)c1 + [H], 469
cyclopropyl: CCCc1cccc(C2CC2)c1, CCCc1cc[c]c(C2CC2)c1 + [H], 470
isopropyl: CCCc1cccc(C(C)C)c1, CCCc1cc[c]c(C(C)C)c1 + [H], 470
ethyl: CCCc1cccc(CC)c1, CCCc1cc[c]c(CC)c1 + [H], 472
methyl: CCCc1cccc(C)c1, CCCc1cc[c]c(C)c1 + [H], 472
phenyl: CCCc1cccc(-c2ccccc2)c1, CCCc1cc[c]c(-c2ccccc2)c1 + [H], 472
methoxy: CCCc1cccc(OC)c1, CCCc1cc[c]c(OC)c1 + [H], 472
benzyl: CCCc1cccc(Cc2ccccc2)c1, CCCc1cc[c]c(Cc2ccccc2)c1 + [H], 472
H: CCCc1ccccc1, CCCc1cc[c]cc1 + [H], 472
mercapto: CCCc1cccc(S)c1, CCCc1cc[c]c(S)c1 + [H], 473
acetamido: CCCc1cccc(NC(C)=O)c1, CCCc1cc[c]c(NC(C)=O)c1 + [H], 474
amino: CCCc1cccc(N)c1, CCCc1cc[c]c(N)c1 + [H], 474
carboxy: CCCc1cccc(C(=O)O)c1, CCCc1cc[c]c(C(=O)O)c1 + [H], 477
ethynyl: C#Cc1cccc(CCC)c1, C#Cc1[c]ccc(CCC)c1 + [H], 478
trifluoromethyl: CCCc1cccc(C(F)(F)F)c1, CCCc1cc[c]c(C(F)(F)F)c1 + [H], 479
chloro: CCCc1cccc(Cl)c1, CCCc1cc[c]c(Cl)c1 + [H], 480
fluoro: CCCc1cccc(F)c1, CCCc1cc[c]c(F)c1 + [H], 483
nitro: CCCc1cccc([N+](=O)[O-])c1, CCCc1cc[c]c([N+](=O)[O-])c1 + [H], 484

substituent: molecule, product, bond dissociation enthalpy (kJ/mol)
methylsulfonyl: COCC(C)(C)S(C)(=O)=O, [CH2]C(C)(COC)S(C)(=O)=O + [H], 422
acetyl: COCC(C)(C)C(C)=O, [CH2]C(C)(COC)C(C)=O + [H], 423
dimethylamino: COCC(C)(C)N(C)C, [CH2]C(C)(COC)N(C)C + [H], 425
methylthio: COCC(C)(C)SC, [CH2]C(C)(COC)SC + [H], 426
tert-butyl: COCC(C)(C)C(C)(C)C, [CH2]C(C)(COC)C(C)(C)C + [H], 426
isopropyl: COCC(C)(C)C(C)C, [CH2]C(C)(COC)C(C)C + [H], 426
cyclopropyl: COCC(C)(C)C1CC1, [CH2]C(C)(COC)C1CC1 + [H], 426
phenyl: COCC(C)(C)c1ccccc1, [CH2]C(C)(COC)c1ccccc1 + [H], 426
aminomethyl: COCC(C)(C)CN, [CH2]C(C)(CN)COC + [H], 427
carbamoyl: COCC(C)(C)C(N)=O, [CH2]C(C)(COC)C(N)=O + [H], 427
formyl: COCC(C)(C)C=O, [CH2]C(C)(C=O)COC + [H], 427
chloro: COCC(C)(C)Cl, [CH2]C(C)(Cl)COC + [H], 428
hydroxymethyl: COCC(C)(C)CO, [CH2]C(C)(CO)COC + [H], 428
vinyl: C=CC(C)(C)COC, [CH2]C(C)(C=C)COC + [H], 429
methoxy: COCC(C)(C)OC, [CH2]C(C)(COC)OC + [H], 429
amino: COCC(C)(C)N, [CH2]C(C)(N)COC + [H], 429
acetamido: COCC(C)(C)NC(C)=O, [CH2]C(C)(COC)NC(C)=O + [H], 430
hydroxy: COCC(C)(C)O, [CH2]C(C)(O)COC + [H], 432
ethynyl: C#CC(C)(C)COC, C#CC([CH2])(C)COC + [H], 432
fluoro: COCC(C)(C)F, [CH2]C(C)(F)COC + [H], 434

Proton affinity

substituent: molecule, product, proton affinity (kJ/mol)
cyano: CP(C)C(=N)CC#N, CP(C)C(=[NH2+])CC#N, 920
fluoro: CP(C)C(=N)CF, CP(C)C(=[NH2+])CF, 937
chloro: CP(C)C(=N)CCl, CP(C)C(=[NH2+])CCl, 942
4-pyridyl: CP(C)C(=N)Cc1ccncc1, CP(C)C(=[NH2+])Cc1ccncc1, 947
fluoromethyl: CP(C)C(=N)CCF, CP(C)C(=[NH2+])CCF, 950
H: CC(=N)P(C)C, CC(=[NH2+])P(C)C, 961
methoxy: COCC(=N)P(C)C, COCC(=[NH2+])P(C)C, 971